**Proton affinities of N#CCC=CC1CC1O (calculated, isolated molecules, 298.15 K, ±0.5 kcal/mol)**

ion formed: atom | proton affinity (kcal/mol)
[NH+]#CCC=CC1CC1O: N | 192.9
N#CCC=CC1CC1[OH2+]: O | 188.2